## Isomers, calculated (isolated molecules, 298.15 K)

### C9H17NO (±0.2 kcal/mol)

| isomer | ΔH relative to the lowest isomer listed (kcal/mol) |
| --- | --- |
| CC(C)[C@H]1CC[C@@H](C(N)=O)C1 | 0.0 |
| CC(C)[C@H]1CC[C@H](C(N)=O)C1 | 0.1 |

### C5H8BClO2 (±0.19 kcal/mol)

| isomer | ΔH relative to the lowest isomer listed (kcal/mol) |
| --- | --- |
| OB(O)/C=C(\Cl)C1CC1 | 0.0 |
| OB(O)/C=C(/Cl)C1CC1 | 0.8 |

### C14H22N4O3 (±0.3 kcal/mol)

| isomer | ΔH relative to the lowest isomer listed (kcal/mol) |
| --- | --- |
| C1C[C@H]2CO[C@@H]3CC[C@H](CNc4nnon4)C[C@@H]3[C@@H]2CO1 | 0.0 |
| C1C[C@H]2CO[C@H]3CC[C@@H](CNc4nnon4)C[C@H]3[C@H]2CO1 | 9.5 |
| C1C[C@H]2CO[C@@H]3CC[C@H](CNc4nnon4)C[C@H]3[C@@H]2CO1 | 0.3 |
| C1C[C@H]2CO[C@H]3CC[C@H](CNc4nnon4)C[C@H]3[C@@H]2CO1 | 6.9 |

### C7H9N3O2 (±0.5 kcal/mol)

| isomer | ΔH relative to the lowest isomer listed (kcal/mol) |
| --- | --- |
| COC(=O)c1ccnnc1CN | 7.2 |
| CONC(=O)Nc1ccncc1 | 12.5 |
| CNc1nnccc1C(=O)OC | 0.0 |